Computed electron affinities of radicals (gas phase, 298.15 K, machine-learned potential, ±0.02 eV):

| radical | anion | electron affinity (eV) |
| --- | --- | --- |
| C#CC1CCCC([S])C1 | C#CC1CCCC([S-])C1 | 2.295 |
| [NH]C(=O)C1=CCCC1 | [NH-]C(=O)C1=CCCC1 | 2.843 |
| [C]#CC1CCCC(S)C1 | [C-]#CC1CCCC(S)C1 | 3.129 |